Bond dissociation enthalpies, computed (gas phase, 298.15 K, ±0.019 eV):

**CC(=O)C1CN1**

bond	radicals formed	bond dissociation enthalpy (eV)
C-C	methyl radical, [CH3] + O=[C]C1CN1	3.758
C-C	acetyl radical, C[C]=O + [CH]1CN1	4.011
C-H	[CH2]C(=O)C1CN1 + hydrogen atom, [H]	4.173
N-H	CC(=O)C1C[N]1 + hydrogen atom, [H]	4.206
C-H	CC(=O)[C]1CN1 + hydrogen atom, [H]	4.413
C-H	CC(=O)C1[CH]N1 + hydrogen atom, [H]	4.545

**CC(=O)NC1CN1**

bond	radicals formed	bond dissociation enthalpy (eV)
C-C	methyl radical, [CH3] + O=[C]NC1CN1	3.837
C-N	acetyl radical, C[C]=O + [NH]C1CN1	3.911
N-H	CC(=O)NC1C[N]1 + hydrogen atom, [H]	4.208
C-H	[CH2]C(=O)NC1CN1 + hydrogen atom, [H]	4.267
N-H	CC(=O)[N]C1CN1 + hydrogen atom, [H]	4.387
C-H	CC(=O)N[C]1CN1 + hydrogen atom, [H]	4.432
C-N	CC([NH])=O + [CH]1CN1	4.468
C-H	CC(=O)NC1[CH]N1 + hydrogen atom, [H]	4.506

**CC(=O)OC1CN1**

bond	radicals formed	bond dissociation enthalpy (eV)
C-O	acetyl radical, C[C]=O + [O]C1CN1	3.647
C-C	methyl radical, [CH3] + O=[C]OC1CN1	4.056
C-O	CC([O])=O + [CH]1CN1	4.115
N-H	CC(=O)OC1C[N]1 + hydrogen atom, [H]	4.189
C-H	[CH2]C(=O)OC1CN1 + hydrogen atom, [H]	4.268
C-H	CC(=O)OC1[CH]N1 + hydrogen atom, [H]	4.501
C-H	CC(=O)O[C]1CN1 + hydrogen atom, [H]	4.560

**CC(C)C1CN1**

bond	radicals formed	bond dissociation enthalpy (eV)
C-C	methyl radical, [CH3] + C[CH]C1CN1	3.773
N-H	CC(C)C1C[N]1 + hydrogen atom, [H]	4.095
C-C	isopropyl radical, C[CH]C + [CH]1CN1	4.133
C-H	C[C](C)C1CN1 + hydrogen atom, [H]	4.152
C-H	[CH2]C(C)C1CN1 + hydrogen atom, [H]	4.411
C-H	CC(C)[C]1CN1 + hydrogen atom, [H]	4.501
C-H	CC(C)C1[CH]N1 + hydrogen atom, [H]	4.541

**CC1CN1**

bond	radicals formed	bond dissociation enthalpy (eV)
N-H	CC1C[N]1 + hydrogen atom, [H]	4.091
C-C	methyl radical, [CH3] + [CH]1CN1	4.193
C-H	[CH2]C1CN1 + hydrogen atom, [H]	4.277
C-H	C[C]1CN1 + hydrogen atom, [H]	4.477
C-H	CC1[CH]N1 + hydrogen atom, [H]	4.542

**COc1ccc(C2CN2)cc1**

bond	radicals formed	bond dissociation enthalpy (eV)
C-O	methyl radical, [CH3] + [O]c1ccc(C2CN2)cc1	2.738
N-H	COc1ccc(C2C[N]2)cc1 + hydrogen atom, [H]	4.106
C-H	COc1ccc([C]2CN2)cc1 + hydrogen atom, [H]	4.205
C-H	[CH2]Oc1ccc(C2CN2)cc1 + hydrogen atom, [H]	4.223
C-O	methoxy radical, C[O] + [c]1ccc(C2CN2)cc1	4.407
C-H	COc1ccc(C2[CH]N2)cc1 + hydrogen atom, [H]	4.566
C-C	COc1cc[c]cc1 + [CH]1CN1	4.813
C-H	COc1[c]cc(C2CN2)cc1 + hydrogen atom, [H]	4.868
C-H	COc1c[c]c(C2CN2)cc1 + hydrogen atom, [H]	4.880